Computed positions (Å) and forces (eV/Å, ±0.009), distorted molecules. Atoms in the order of the SMILES, hydrogens last

C=C(CO/C=C\SC)S(C)(=O)=O

Energy above the relaxed shape: 0.478 eV

atom x y z Fx Fy Fz
C1 2.576 -0.811 1.462 0.025 -0.061 -0.067
C2 2.102 -0.018 0.504 0.021 0.239 -0.035
C3 1.580 1.371 0.728 0.000 0.055 -0.041
O4 0.200 1.494 0.396 -0.028 -0.025 0.020
C5 -0.640 0.822 1.231 0.042 0.004 -0.007
C6 -1.905 0.579 0.885 -0.025 0.000 -0.021
S7 -2.588 1.092 -0.640 0.002 -0.004 0.005
C8 -4.014 -0.010 -0.690 0.007 -0.007 0.004
S9 2.202 -0.586 -1.176 1.623 4.031 -2.778
C10 0.539 -0.962 -1.618 -0.055 0.165 -0.188
O11 2.683 0.645 -2.038 -1.794 -4.363 3.139
O12 2.947 -1.812 -1.184 0.110 -0.014 -0.086
H13 2.587 -0.480 2.493 -0.022 0.000 -0.027
H14 2.977 -1.785 1.223 0.016 0.006 0.005
H15 1.740 1.650 1.773 -0.003 -0.018 0.011
H16 2.096 2.074 0.080 0.006 -0.031 -0.010
H17 -0.244 0.534 2.197 0.001 0.003 0.007
H18 -2.561 0.100 1.598 -0.008 0.000 0.009
H19 -3.702 -1.051 -0.727 -0.002 0.011 -0.001
H20 -4.658 0.160 0.170 -0.001 -0.004 0.001
H21 -4.563 0.232 -1.596 -0.001 0.002 -0.004
H22 -0.075 -0.070 -1.523 0.014 0.012 -0.002
H23 0.585 -1.293 -2.653 0.010 0.014 0.009
H24 0.180 -1.761 -0.976 0.063 -0.011 0.056

CC(=O)N[C@H](COc1ccccc1)N=O

Energy above the relaxed shape: 6.044 eV

atom x y z Fx Fy Fz
C1 1.404 -2.234 -0.282 0.788 -2.214 -0.578
C2 1.546 -0.892 -1.126 -6.345 -3.716 -0.005
O3 2.471 -0.204 -1.043 3.876 2.769 0.083
N4 0.373 -0.544 -1.909 0.180 -5.188 3.583
C5 0.295 0.784 -2.362 -3.987 -5.091 -0.026
C6 0.004 1.715 -1.311 10.643 8.079 -7.861
O7 -1.029 1.703 -0.688 -7.888 -3.214 9.449
C8 -0.841 0.987 0.641 5.002 2.224 -1.184
C9 -1.812 0.428 1.281 -10.643 0.160 -3.544
C10 -1.967 -0.198 2.445 6.164 0.950 0.025
C11 -0.704 -0.282 3.042 -3.523 -2.849 4.284
C12 0.401 0.273 2.644 4.741 2.258 -3.238
C13 0.367 0.932 1.389 1.400 1.191 -2.079
N14 -0.996 0.658 -3.311 1.954 5.037 -1.816
O15 -1.744 -0.211 -3.216 -1.427 -3.056 1.258
H16 0.930 -2.091 0.743 0.658 0.230 -1.369
H17 0.788 -3.149 -0.792 1.373 2.460 0.912
H18 2.510 -2.649 -0.134 -2.394 0.950 -0.192
H19 -0.541 -1.198 -1.694 2.963 2.640 -0.896
H20 1.079 0.815 -3.014 2.035 1.781 -1.588
H21 1.046 2.053 -0.878 -1.901 -0.907 0.123
H22 -0.093 2.758 -2.025 0.306 -1.875 1.277
H23 -2.887 0.565 0.727 2.424 -0.288 0.864
H24 -2.811 -0.567 2.809 -3.280 -1.452 1.378
H25 -0.620 -0.801 3.972 -0.203 -0.450 0.625
H26 1.435 0.167 3.114 -1.894 0.119 -0.383
H27 1.302 1.357 0.920 -1.021 -0.548 0.899

CC(=O)C/C=C/c1ccc(C)cc1

Energy above the relaxed shape: 0.598 eV

atom x y z Fx Fy Fz
C1 -3.933 -1.493 1.074 -1.149 0.634 1.902
C2 -3.435 -2.146 -0.108 -2.561 -1.094 -4.250
O3 -4.170 -2.224 -1.133 1.737 0.194 2.112
C4 -2.082 -2.739 -0.137 1.427 2.375 -0.803
C5 -1.100 -1.563 -0.490 -1.194 -0.902 -0.939
C6 -0.199 -1.091 0.347 1.356 0.985 0.429
C7 0.782 0.012 0.099 -1.393 -0.273 -1.537
C8 1.796 0.259 0.987 -0.364 -1.271 1.875
C9 2.684 1.272 0.822 1.464 1.672 -0.617
C10 2.608 2.094 -0.332 1.589 0.921 1.548
C11 3.582 3.280 -0.530 0.189 -2.260 -1.091
C12 1.612 1.850 -1.228 -0.449 0.510 -1.939
C13 0.718 0.830 -1.045 -1.876 -1.332 -0.481
H14 -4.116 -2.231 1.873 0.180 0.120 -0.243
H15 -4.881 -0.959 0.917 0.442 -0.300 -0.244
H16 -3.209 -0.800 1.459 0.455 0.376 0.304
H17 -1.823 -3.098 0.815 0.477 -0.607 1.288
H18 -1.972 -3.488 -0.886 -0.261 -0.581 -0.497
H19 -1.181 -1.122 -1.501 -0.177 -0.453 0.615
H20 -0.091 -1.533 1.319 -0.061 -0.268 0.432
H21 1.821 -0.368 1.891 0.210 0.317 -0.392
H22 3.486 1.467 1.557 -0.592 -0.205 -0.451
H23 3.291 4.127 0.019 -0.454 1.087 0.686
H24 4.587 2.974 -0.206 -0.268 0.188 -0.097
H25 3.630 3.525 -1.608 -0.009 0.005 0.601
H26 1.532 2.426 -2.167 0.140 -0.160 0.721
H27 -0.093 0.646 -1.817 1.140 0.319 1.068